Relaxed molecules: calculated positions (Å); atoms in the order of the SMILES, hydrogens last

{"atoms": ["C", "S", "O", "O", "C", "C", "C", "O", "O", "C", "C", "C", "O", "H", "H", "H", "H", "H", "H", "H", "H", "H", "H", "H", "H"],
 "positions": [[-1.787, -2.135, -1.637], [-0.845, -2.274, -0.157], [0.354, -1.498, -0.33], [-0.757, -3.652, 0.214], [-1.84, -1.483, 1.071], [-1.86, -0.166, 1.256], [-1.147, 0.817, 0.383], [-1.429, 1.002, -0.776], [-0.222, 1.462, 1.073], [0.606, 2.379, 0.318], [1.643, 1.657, -0.52], [2.775, 1.023, 0.274], [2.348, 0.057, 1.209], [-1.923, -1.079, -1.856], [-2.735, -2.647, -1.496], [-1.2, -2.628, -2.408], [-2.386, -2.172, 1.7], [-2.427, 0.251, 2.078], [-0.046, 2.986, -0.307], [1.071, 2.999, 1.08], [2.075, 2.393, -1.203], [1.147, 0.907, -1.138], [3.497, 0.596, -0.429], [3.294, 1.789, 0.851], [1.794, -0.585, 0.75]]}

Bonds of each atom but hydrogen, with their lengths:
C1: S2 1.760, H14 1.087, H15 1.087, H16 1.087
S2: C1 1.760, O3 1.439, O4 1.430, C5 1.767
O3: S2 1.439
O4: S2 1.430
C5: S2 1.767, C6 1.330, H17 1.081
C6: C5 1.330, C7 1.496, H18 1.082
C7: C6 1.496, O8 1.207, O9 1.322
O8: C7 1.207
O9: C7 1.322, C10 1.448
C10: O9 1.448, C11 1.516, H19 1.088, H20 1.087
C11: C10 1.516, C12 1.521, H21 1.093, H22 1.091
C12: C11 1.521, O13 1.411, H23 1.094, H24 1.090
O13: C12 1.411, H25 0.964

Double bonds: S2=O3, S2=O4, C5=C6, C7=O8

SMILES: CS(=O)(=O)/C=C\C(=O)OCCCO


{"atoms": ["C", "O", "C", "C", "C", "C", "C", "S", "S", "C", "C", "C", "C", "C", "C", "C", "C", "C", "H", "H", "H", "H", "H", "H", "H", "H", "H", "H", "H", "H", "H", "H", "H", "H"],
 "positions": [[-3.588, 1.603, 0.663], [-3.533, 0.257, 0.233], [-2.509, -0.497, 0.711], [-1.54, -0.041, 1.597], [-0.526, -0.908, 2.011], [-0.465, -2.219, 1.558], [0.676, -3.102, 1.94], [1.929, -3.281, 0.613], [2.499, -1.365, 0.271], [1.352, -0.813, -1.049], [1.7, 0.607, -1.374], [0.973, 1.658, -0.818], [1.31, 2.977, -1.098], [2.385, 3.259, -1.933], [3.122, 2.216, -2.485], [2.782, 0.898, -2.206], [-1.456, -2.663, 0.674], [-2.467, -1.82, 0.255], [-2.69, 2.148, 0.369], [-4.452, 2.039, 0.172], [-3.714, 1.667, 1.745], [-1.556, 0.971, 1.972], [0.235, -0.544, 2.688], [0.352, -4.129, 2.125], [1.182, -2.734, 2.829], [0.332, -0.9, -0.683], [1.492, -1.47, -1.904], [0.137, 1.432, -0.166], [0.734, 3.784, -0.666], [2.648, 4.284, -2.152], [3.96, 2.43, -3.135], [3.356, 0.086, -2.634], [-1.422, -3.678, 0.302], [-3.233, -2.157, -0.428]]}

Bonds of each atom but hydrogen, with their lengths:
C1: O2 1.414, H19 1.091, H20 1.085, H21 1.091
O2: C1 1.414, C3 1.359
C3: O2 1.359, C4 1.390, C18 1.400
C4: C3 1.390, C5 1.397, H22 1.079
C5: C4 1.397, C6 1.388, H23 1.082
C6: C5 1.388, C7 1.492, C17 1.400
C7: C6 1.492, S8 1.834, H24 1.093, H25 1.087
S8: C7 1.834, S9 2.028
S9: S8 2.028, C10 1.834
C10: S9 1.834, C11 1.498, H26 1.087, H27 1.087
C11: C10 1.498, C12 1.394, C16 1.396
C12: C11 1.394, C13 1.390, H28 1.084
C13: C12 1.390, C14 1.390, H29 1.082
C14: C13 1.390, C15 1.391, H30 1.081
C15: C14 1.391, C16 1.389, H31 1.082
C16: C11 1.396, C15 1.389, H32 1.083
C17: C6 1.400, C18 1.381, H33 1.082
C18: C3 1.400, C17 1.381, H34 1.080

Aromatic bonds: C3:C4, C3:C18, C4:C5, C5:C6, C6:C17, C11:C12, C11:C16, C12:C13, C13:C14, C14:C15, C15:C16, C17:C18

SMILES: COc1ccc(CSSCc2ccccc2)cc1


{"atoms": ["C", "C", "C", "C", "C", "O", "O", "C", "C", "F", "F", "H", "H", "H", "H", "H", "H", "H", "H", "H", "H"],
 "positions": [[3.75, 0.523, 1.077], [2.627, 0.101, 0.967], [1.26, -0.387, 0.799], [0.644, 0.119, -0.505], [-0.828, -0.235, -0.645], [-1.255, 0.323, -1.85], [-1.611, 0.188, 0.445], [-1.605, 1.589, 0.679], [-1.069, -1.748, -0.649], [-2.317, -1.991, -1.124], [-0.198, -2.364, -1.479], [4.741, 0.887, 1.182], [1.275, -1.478, 0.815], [0.654, -0.066, 1.647], [0.731, 1.203, -0.563], [1.176, -0.289, -1.361], [-2.133, -0.023, -2.035], [-0.662, 1.914, 1.123], [-2.412, 1.783, 1.377], [-1.779, 2.14, -0.244], [-0.989, -2.187, 0.343]]}

Bonds of each atom but hydrogen, with their lengths:
C1: C2 1.205, H12 1.061
C2: C1 1.205, C3 1.461
C3: C2 1.461, C4 1.528, H13 1.091, H14 1.091
C4: C3 1.528, C5 1.520, H15 1.089, H16 1.087
C5: C4 1.520, O6 1.395, O7 1.407, C9 1.532
O6: C5 1.395, H17 0.962
O7: C5 1.407, C8 1.420
C8: O7 1.420, H18 1.092, H19 1.084, H20 1.089
C9: C5 1.532, F10 1.357, F11 1.352, H21 1.088
F10: C9 1.357
F11: C9 1.352

Triple bond: C1#C2

SMILES: C#CCC[C@](O)(OC)C(F)F


{"atoms": ["C", "C", "O", "N", "C", "C", "O", "F", "C", "N", "H", "H", "H", "H", "H", "H", "H"],
 "positions": [[-1.456, 0.247, 2.216], [-0.963, -0.294, 0.904], [-1.719, -0.806, 0.086], [0.367, -0.197, 0.665], [0.953, -0.791, -0.51], [0.774, 0.06, -1.768], [-0.521, 0.329, -2.075], [1.374, -0.653, -2.788], [1.526, 1.337, -1.64], [2.126, 2.304, -1.437], [-1.9, -0.571, 2.777], [-0.669, 0.706, 2.809], [-2.235, 0.978, 2.018], [0.955, 0.282, 1.322], [2.015, -0.954, -0.346], [0.472, -1.749, -0.711], [-1.101, -0.229, -1.523]]}

Bonds of each atom but hydrogen, with their lengths:
C1: C2 1.502, H11 1.087, H12 1.087, H13 1.086
C2: C1 1.502, O3 1.226, N4 1.355
O3: C2 1.226
N4: C2 1.355, C5 1.441, H14 1.003
C5: N4 1.441, C6 1.529, H15 1.087, H16 1.091
C6: C5 1.529, O7 1.358, F8 1.382, C9 1.487
O7: C6 1.358, H17 0.976
F8: C6 1.382
C9: C6 1.487, N10 1.156
N10: C9 1.156

Double bond: C2=O3
Triple bond: C9#N10

SMILES: CC(=O)NC[C@](O)(F)C#N